**Calculated reaction thermochemistry (gas phase, 298.15 K, ±0.5 kcal/mol)**

reaction	heat of reaction (kcal/mol)	ΔG (kcal/mol)
NC(=O)C=CCl + hydrogen ([H][H]) -> NC(=O)CCCl	-29.5	-20.2
NC(=O)C=CCl + hydrogen chloride (Cl) -> NC(=O)C(Cl)CCl	-13.2	-1.6
NC(=O)C=CCl + water (O) -> NC(=O)C(O)CCl	-12.8	-0.7
NC(=O)C=CCl + bromine (BrBr) -> NC(=O)C(Br)C(Cl)Br	-21.7	-9.3
OC1COC(Cl)C1 -> ClC1CC=CO1 + water (O)	9.5	-1.9
OC1COC(Cl)C1 + chlorine (ClCl) -> OC1CC(Cl)OC1Cl + hydrogen chloride (Cl)	-31.6	-30.9
OC1COC(Cl)C1 -> O=C1COC(Cl)C1 + hydrogen ([H][H])	16.4	7.5
OC1COC(Cl)C1 -> ClC1C=CCO1 + water (O)	11.0	-0.5
CC(C)c1cnccn1 + nitric acid (O[N+](=O)[O-]) -> CC(C)c1cnc([N+](=O)[O-])cn1 + water (O)	-27.0	-25.8
CC(C)c1cnccn1 + chlorine (ClCl) -> CC(CCl)c1cnccn1 + hydrogen chloride (Cl)	-28.9	-28.4
CC(C)c1cnccn1 + chlorine (ClCl) -> CC(C)c1cncc(Cl)n1 + hydrogen chloride (Cl)	-30.5	-29.9
CC(C)c1cnccn1 + nitric acid (O[N+](=O)[O-]) -> CC(C)c1nccnc1[N+](=O)[O-] + water (O)	-25.4	-24.1